Geometry and vibrations (computed, gas phase, Å, at the energy minimum):

NC(=O)[C@@]1(O)OCC[C@@H]1OC(=O)c1cnco1, C9H10N2O6:

Vibrational wavenumbers, cm⁻¹: 28, 36, 49, 66, 79, 89, 126, 149, 187, 209, 251, 279, 323, 373, 419, 431, 448, 468, 498, 532, 602, 608, 622, 651, 655, 694, 755, 778, 780, 845, 871, 894, 896, 936, 962, 979, 1001, 1022, 1076, 1098, 1106, 1119, 1129, 1145, 1164, 1195, 1212, 1234, 1258, 1260, 1310, 1322, 1334, 1359, 1378, 1394, 1416, 1474, 1502, 1524, 1538, 1612, 1618, 1777, 1799, 3076, 3088, 3095, 3125, 3158, 3285, 3288, 3593, 3703, 3726
Zero-point energy: 533 kJ/mol
Entropy at 298.15 K (vibrations below 60 cm^-1 counted as 60): 525.8 J/(mol K)
Rotational constants (GHz): 0.921, 0.273, 0.244

27
NC(=O)[C@@]1(O)OCC[C@@H]1OC(=O)c1cnco1
H 0.8829 -1.9301 2.5468
O -1.7962 0.9704 1.2179
H -0.0423 3.6003 -0.8901
H -3.4543 1.1068 -1.4096
H -2.1496 -0.7775 -0.8548
N 2.2700 -3.5642 2.2583
H 1.0758 4.1223 0.3266
N 0.4727 3.4126 -0.0488
O 1.2503 -1.4081 -1.6330
C 2.8110 -3.9757 1.1583
O 0.1936 -0.5585 0.1757
C -0.0247 2.4970 0.8048
C -1.0367 1.5222 0.1980
C -1.6007 -0.0595 -1.4606
C 1.5947 -2.3462 0.5168
H -1.3271 1.1828 2.0381
H 0.3644 0.8517 -1.3113
H 3.5021 -4.7883 1.0255
C 1.0194 -1.4131 -0.4525
H -1.3119 -0.5216 -2.3991
H -2.3032 1.6480 -2.6460
O 0.3050 2.3711 1.9696
O 2.4580 -3.2954 0.0535
C 1.4757 -2.5037 1.8586
O -1.8294 2.1994 -0.7341
C -2.4002 1.2331 -1.6457
C -0.3995 0.4241 -0.6629

C#CCNC(=O)OCC=O, C6H7NO3:

Vibrational wavenumbers, cm⁻¹: 23, 41, 61, 84, 161, 218, 235, 302, 313, 361, 399, 513, 556, 629, 650, 678, 684, 763, 791, 904, 938, 1049, 1062, 1075, 1112, 1183, 1262, 1294, 1309, 1361, 1392, 1417, 1462, 1477, 1558, 1793, 1800, 2179, 2954, 3081, 3087, 3133, 3151, 3463, 3643
Zero-point energy: 333 kJ/mol
Entropy at 298.15 K (vibrations below 60 cm^-1 counted as 60): 431.0 J/(mol K)
Rotational constants (GHz): 2.718, 0.649, 0.584

17
C#CCNC(=O)OCC=O
H -1.1477 -0.0667 2.2569
H 0.6179 1.7602 0.7428
O -1.2854 -0.5708 -0.1118
N -0.1248 1.1070 0.9201
C -0.2473 0.5430 2.2489
C 1.8750 -0.9255 2.9365
H -1.6906 0.2461 -2.4451
C -0.0337 -1.0776 -2.6531
H -0.3819 1.3524 2.9636
O -0.1022 0.9466 -1.2978
H -0.2929 0.9382 -3.3007
H 2.7182 -1.5136 3.2017
C -0.5638 0.3972 -0.1497
O -0.3429 -1.7734 -3.5844
C 0.9092 -0.2719 2.6354
C -0.6049 0.3111 -2.4698
H 0.6978 -1.4023 -1.8936

Cl[C@@H]1CCC[C@H](c2ccccc2)N1, C11H14ClN:

Vibrational wavenumbers, cm⁻¹: 33, 75, 90, 146, 207, 246, 278, 302, 321, 353, 411, 465, 502, 541, 551, 628, 631, 713, 771, 787, 810, 836, 864, 878, 885, 930, 949, 961, 992, 1008, 1010, 1020, 1050, 1071, 1090, 1117, 1145, 1157, 1173, 1184, 1196, 1227, 1236, 1281, 1294, 1310, 1340, 1345, 1360, 1365, 1380, 1398, 1408, 1473, 1482, 1489, 1492, 1501, 1532, 1633, 1654, 2929, 2990, 3025, 3042, 3056, 3088, 3096, 3114, 3169, 3181, 3190, 3198, 3207, 3512
Zero-point energy: 606 kJ/mol
Entropy at 298.15 K (vibrations below 60 cm^-1 counted as 60): 440.1 J/(mol K)
Rotational constants (GHz): 1.445, 0.363, 0.324

27
Cl[C@@H]1CCC[C@H](c2ccccc2)N1
N 1.3663 -0.1068 0.6620
H -1.7549 3.8051 -2.7551
H -0.2737 -3.5738 0.5073
C -0.3357 2.2215 -2.4467
H 1.6780 0.8127 0.9519
H -2.8895 3.4402 -0.5857
H 0.1670 2.3805 -3.3907
Cl 3.5962 -0.9103 1.7956
H 1.4249 -0.9385 2.6186
H -0.0983 -1.6038 -0.9981
C -2.0546 2.8169 -0.8736
H -0.5293 -2.5197 1.8859
H 2.0074 -2.6469 0.1788
C 1.4838 -2.4854 1.1220
H -2.1080 1.6559 0.9322
C 0.1016 1.2162 -1.5932
C -1.4163 3.0233 -2.0901
H -0.5793 0.0260 1.5150
C -0.5373 1.0006 -0.3711
H 1.8413 -3.2202 1.8421
C 1.8261 -1.0948 1.6102
C -1.6132 1.8112 -0.0185
H -1.6077 -1.5097 -0.0920
H 0.9474 0.5981 -1.8614
C -0.0959 -0.1183 0.5350
C -0.5216 -1.4844 0.0017
C -0.0248 -2.5954 0.9180

C#CCCC(=O)c1cccs1, C9H8OS:

Vibrational wavenumbers, cm⁻¹: 43, 58, 76, 92, 168, 169, 258, 291, 333, 442, 448, 512, 562, 599, 646, 651, 666, 733, 753, 769, 784, 858, 877, 927, 951, 975, 1032, 1069, 1091, 1102, 1186, 1233, 1265, 1317, 1325, 1388, 1404, 1460, 1466, 1483, 1562, 1727, 2177, 3048, 3071, 3087, 3115, 3216, 3230, 3252, 3464
Zero-point energy: 373 kJ/mol
Entropy at 298.15 K (vibrations below 60 cm^-1 counted as 60): 437.1 J/(mol K)
Rotational constants (GHz): 2.747, 0.439, 0.381

19
C#CCCC(=O)c1cccs1
H 0.0736 -0.5772 2.9107
C 0.8004 1.0262 -0.8302
H 2.3441 2.6142 -3.5436
S 1.7350 2.4197 -1.2000
H -1.3934 0.3106 2.5984
C 1.1488 0.8193 -3.1151
C -0.8263 -0.5692 2.2972
H 0.1360 -1.3225 0.5109
H 1.0821 0.3805 -4.0980
H -1.3365 -0.4344 0.1994
C -0.4430 -0.4525 0.8264
C 0.5656 0.2653 -1.9513
C -2.2643 -2.7718 2.7298
C 0.3677 0.7956 0.5555
C 1.8126 1.9875 -2.8473
O 0.6546 1.5798 1.4400
C -1.6123 -1.7742 2.5497
H -2.8416 -3.6450 2.9050
H -0.0028 -0.6520 -1.9374

CN(/C=C\CCl)C[Si](C)(C)C, C8H18ClNSi:

Vibrational wavenumbers, cm⁻¹: 13, 30, 51, 80, 103, 127, 146, 158, 175, 188, 193, 210, 216, 235, 249, 300, 314, 383, 429, 490, 591, 650, 662, 670, 677, 705, 706, 711, 754, 777, 817, 838, 864, 877, 880, 938, 963, 1030, 1104, 1149, 1176, 1207, 1273, 1275, 1288, 1290, 1290, 1298, 1302, 1433, 1445, 1456, 1458, 1460, 1460, 1470, 1472, 1477, 1483, 1504, 1516, 1534, 1687, 3001, 3005, 3025, 3027, 3028, 3057, 3080, 3107, 3108, 3110, 3111, 3112, 3114, 3116, 3135, 3147, 3177, 3196
Zero-point energy: 648 kJ/mol
Entropy at 298.15 K (vibrations below 60 cm^-1 counted as 60): 532.0 J/(mol K)
Rotational constants (GHz): 1.780, 0.331, 0.321

29
CN(/C=C\CCl)C[Si](C)(C)C
H -0.6010 3.0988 -0.5749
C -1.1772 1.0048 1.1863
H -2.2057 1.6851 -1.1521
C 1.5641 -0.8315 -1.7409
Cl -2.6527 4.1348 -0.0698
C -1.0270 3.4179 0.3679
H -0.6328 1.1339 -1.7680
H -2.0436 0.0797 -1.8636
C -1.1173 2.3438 1.3779
H -1.1568 2.6637 2.4092
H 0.9909 -1.2356 -2.5763
H -1.1470 0.3907 2.0800
H 1.5072 0.2563 -1.7869
C 1.8607 -0.6313 1.2897
N -1.2994 0.2546 0.0557
H 2.2710 -3.5784 -0.1072
H -1.4735 -1.6905 -0.6566
Si 0.9534 -1.4844 -0.0999
H 2.6086 -1.1113 -1.8893
H 0.8605 -3.7385 0.9349
C 1.2120 -3.3330 -0.0149
H 0.6816 -3.8491 -0.8163
H 1.6795 0.4444 1.2735
C -1.5447 0.8270 -1.2471
H 1.5381 -1.0062 2.2625
C -0.9019 -1.1514 0.1046
H -0.4614 4.2638 0.7436
H 2.9369 -0.7937 1.2112
H -1.2227 -1.5645 1.0669